Calculated positions (Å), relaxed positions (Å), forces (eV/Å, ±0.009) and work on the way back, half of force times distance (eV), distorted molecules. Atoms in the order of the SMILES, hydrogens last

**CC(=O)/N=C\P(C)C**

Positions:
C1 1.322 -2.622 1.284
C2 0.476 -1.238 1.611
O3 0.907 -0.392 2.202
N4 -0.817 -1.270 0.889
C5 -1.045 -0.410 -0.011
P6 0.391 0.621 -0.859
C7 -0.089 2.006 0.261
C8 -0.793 1.181 -2.295
H9 0.695 -3.526 1.340
H10 2.334 -2.589 1.968
H11 1.532 -2.537 0.086
H12 -2.014 -0.485 -0.489
H13 -0.984 2.247 0.390
H14 0.509 1.937 1.272
H15 0.699 3.017 -0.056
H16 -0.939 0.361 -2.931
H17 -1.876 1.485 -2.040
H18 -0.178 1.971 -2.743

Relaxed positions:
C1 1.291 -2.523 1.228
C2 0.513 -1.281 1.548
O3 0.892 -0.411 2.297
N4 -0.769 -1.246 0.961
C5 -0.999 -0.471 -0.022
P6 0.241 0.627 -0.831
C7 0.062 2.089 0.269
C8 -0.792 1.168 -2.248
H9 0.686 -3.404 1.432
H10 2.203 -2.542 1.815
H11 1.534 -2.525 0.165
H12 -2.015 -0.479 -0.425
H13 -0.981 2.376 0.402
H14 0.500 1.853 1.236
H15 0.606 2.921 -0.177
H16 -0.910 0.349 -2.956
H17 -1.777 1.515 -1.932
H18 -0.284 1.983 -2.762

Forces:
C1 0.876 1.953 -0.941
C2 -2.041 -8.719 -6.380
O3 2.505 6.332 4.613
N4 0.527 0.242 2.071
C5 2.136 -0.811 -1.178
P6 -3.980 0.471 0.455
C7 12.972 1.379 0.362
C8 0.041 0.832 1.754
H9 0.420 0.414 0.517
H10 -2.669 -0.342 -1.972
H11 -0.029 -0.033 2.920
H12 -0.242 0.402 -0.181
H13 -7.568 2.058 0.771
H14 -1.641 -0.617 -1.597
H15 -2.793 -2.409 0.229
H16 0.271 -1.119 -1.273
H17 1.962 0.026 0.173
H18 -0.750 -0.059 -0.342

Work:
C1 0.109
C2 0.351
O3 0.140
N4 0.090
C5 0.080
P6 0.306
C7 1.038
C8 0.036
H9 0.047
H10 0.318
H11 0.115
H12 -0.004
H13 0.126
H14 0.062
H15 0.232
H16 0.027
H17 0.107
H18 0.043

Sum of the work: 3.222 eV. Energy above the relaxed shape: 3.334 eV

**O=CC[C@H](CCc1ccccc1)B(O)O**

Positions:
O1 -3.255 0.236 -1.510
C2 -3.688 -0.445 -0.594
C3 -2.810 -0.880 0.570
C4 -1.351 -0.511 0.446
C5 -0.654 -1.241 -0.715
C6 0.067 -0.397 -1.715
C7 1.179 0.458 -1.087
C8 1.021 1.765 -0.767
C9 2.012 2.467 -0.166
C10 3.231 1.812 0.166
C11 3.401 0.500 -0.159
C12 2.412 -0.221 -0.749
B13 -0.610 -0.666 1.848
O14 -1.368 -0.969 2.980
O15 0.717 -0.476 2.042
H16 -4.702 -0.747 -0.593
H17 -2.931 -1.968 0.660
H18 -3.311 -0.508 1.481
H19 -1.323 0.541 0.218
H20 0.058 -1.984 -0.313
H21 -1.402 -1.861 -1.244
H22 -0.651 0.295 -2.120
H23 0.469 -0.965 -2.533
H24 0.115 2.276 -1.006
H25 1.919 3.531 0.092
H26 4.047 2.408 0.653
H27 4.350 -0.001 0.059
H28 2.525 -1.230 -1.019
H29 -0.800 -1.008 3.698
H30 1.246 -0.246 1.248

Relaxed positions:
O1 -3.244 0.259 -1.511
C2 -3.652 -0.430 -0.605
C3 -2.822 -0.891 0.558
C4 -1.350 -0.513 0.462
C5 -0.647 -1.272 -0.693
C6 0.061 -0.361 -1.703
C7 1.184 0.426 -1.087
C8 1.032 1.776 -0.765
C9 2.055 2.481 -0.139
C10 3.250 1.846 0.179
C11 3.420 0.504 -0.144
C12 2.396 -0.197 -0.773
B13 -0.612 -0.667 1.855
O14 -1.354 -0.978 2.959
O15 0.728 -0.503 2.037
H16 -4.709 -0.752 -0.591
H17 -2.954 -1.975 0.651
H18 -3.289 -0.480 1.459
H19 -1.316 0.556 0.215
H20 0.076 -1.993 -0.300
H21 -1.390 -1.856 -1.240
H22 -0.677 0.317 -2.130
H23 0.457 -0.975 -2.515
H24 0.105 2.275 -1.013
H25 1.916 3.525 0.104
H26 4.043 2.392 0.670
H27 4.348 0.002 0.093
H28 2.535 -1.242 -1.022
H29 -0.801 -1.022 3.743
H30 1.211 -0.253 1.243

Forces:
O1 -0.437 -0.346 0.399
C2 2.486 0.854 -0.284
C3 -1.234 -0.482 -0.170
C4 0.161 -0.052 0.519
C5 -0.187 -1.810 0.412
C6 0.463 1.889 0.407
C7 0.918 -3.525 -0.254
C8 -0.961 0.699 -0.344
C9 2.592 0.773 1.443
C10 -0.267 2.677 0.410
C11 1.844 -1.114 0.553
C12 -2.590 1.802 -0.862
B13 -0.737 -0.006 0.339
O14 -0.894 0.293 -2.942
O15 0.724 0.138 -0.582
H16 -1.412 -0.459 0.110
H17 0.025 0.033 -0.029
H18 0.377 0.066 -0.181
H19 0.053 0.705 -0.123
H20 -0.144 0.158 -0.025
H21 0.235 0.334 0.097
H22 -0.380 0.262 -0.397
H23 0.209 -0.461 -0.274
H24 -0.592 0.131 -0.217
H25 -0.133 -0.595 -0.203
H26 -0.887 -0.753 -0.529
H27 -0.309 0.270 0.007
H28 0.181 -1.120 -0.226
H29 1.524 -0.133 2.254
H30 -0.629 -0.226 0.695

Work:
O1 -0.007
C2 0.053
C3 0.011
C4 0.004
C5 0.032
C6 0.035
C7 0.059
C8 -0.002
C9 0.081
C10 0.046
C11 0.019
C12 0.053
B13 0.002
O14 0.023
O15 0.004
H16 0.006
H17 0.000
H18 0.007
H19 0.006
H20 -0.002
H21 0.002
H22 0.010
H23 -0.001
H24 0.004
H25 0.001
H26 0.003
H27 0.001
H28 0.008
H29 0.051
H30 0.010

Sum of the work: 0.517 eV. Energy above the relaxed shape: 0.511 eV

**C=CCCO/C=C\C#CC**

Positions:
C1 0.631 2.597 0.332
C2 0.273 2.101 -0.629
C3 -0.669 1.205 -1.121
C4 -0.100 -0.195 -1.735
O5 -1.137 -1.017 -2.186
C6 -1.615 -1.901 -1.293
C7 -1.056 -2.303 0.064
C8 -0.311 -1.354 0.788
C9 0.428 -0.868 1.519
C10 1.511 -0.489 2.544
H11 0.250 2.092 1.147
H12 1.362 3.261 0.579
H13 0.842 2.491 -1.679
H14 -1.301 0.618 -0.197
H15 -1.329 1.743 -1.661
H16 0.593 -0.554 -1.155
H17 0.421 0.045 -2.700
H18 -2.441 -2.572 -1.600
H19 -1.856 -2.908 0.538
H20 2.265 -0.088 1.949
H21 2.015 -0.977 3.206
H22 1.054 0.282 2.914

Relaxed positions:
C1 0.608 2.466 0.418
C2 0.281 2.050 -0.804
C3 -0.748 1.002 -1.090
C4 -0.118 -0.193 -1.788
O5 -1.098 -1.170 -2.139
C6 -1.553 -2.013 -1.197
C7 -1.203 -2.204 0.090
C8 -0.224 -1.545 0.883
C9 0.582 -1.030 1.624
C10 1.570 -0.393 2.488
H11 0.118 2.060 1.294
H12 1.361 3.225 0.573
H13 0.792 2.477 -1.660
H14 -1.219 0.680 -0.162
H15 -1.525 1.405 -1.744
H16 0.659 -0.641 -1.171
H17 0.319 0.110 -2.738
H18 -2.333 -2.636 -1.611
H19 -1.765 -2.985 0.585
H20 2.311 0.142 1.894
H21 2.088 -1.134 3.094
H22 1.098 0.323 3.159

Forces:
C1 4.069 5.163 15.040
C2 -0.502 -3.812 -19.587
C3 -1.819 -7.809 4.313
C4 -2.491 5.867 -5.431
O5 -0.926 -1.260 1.052
C6 1.545 -2.353 4.142
C7 -3.957 2.432 -5.077
C8 -3.846 -4.252 -3.563
C9 6.533 1.708 6.661
C10 -2.843 0.495 -7.371
H11 -1.123 -0.392 2.653
H12 1.802 1.830 -0.112
H13 -1.115 -0.507 2.188
H14 1.174 2.139 -1.993
H15 -2.293 0.981 -2.389
H16 3.075 -2.502 3.461
H17 -0.284 0.013 0.749
H18 0.670 0.857 -0.502
H19 1.071 0.221 0.013
H20 1.455 0.989 -1.175
H21 1.746 -4.438 3.876
H22 -1.939 4.630 3.051

Work:
C1 0.262
C2 1.809
C3 0.931
C4 0.172
O5 0.103
C6 0.378
C7 0.345
C8 0.070
C9 0.714
C10 0.146
H11 0.275
H12 -0.034
H13 0.052
H14 0.080
H15 0.158
H16 0.183
H17 0.001
H18 0.012
H19 0.041
H20 0.180
H21 0.195
H22 0.426

Sum of the work: 6.499 eV. Energy above the relaxed shape: 6.615 eV

**COc1ccc(/N=C/C=C\[S@](C)=O)cc1**

Positions:
C1 3.934 -3.566 -0.131
O2 4.254 -2.193 -0.241
C3 3.286 -1.302 -0.254
C4 1.921 -1.716 0.121
C5 0.995 -0.778 0.309
C6 1.076 0.648 -0.130
N7 0.218 1.909 -0.145
C8 -0.973 1.564 -0.269
C9 -1.981 2.444 -0.262
C10 -3.294 2.427 -0.396
S11 -4.233 0.978 -0.688
C12 -5.280 1.057 0.821
O13 -3.296 -0.195 -0.567
C14 2.446 0.881 -0.565
C15 3.414 -0.044 -0.668
H16 3.231 -4.051 -0.551
H17 4.841 -4.069 -0.118
H18 3.513 -3.687 0.928
H19 1.638 -2.631 0.541
H20 -0.161 -0.812 0.556
H21 -1.347 0.383 -0.461
H22 -1.440 3.509 0.143
H23 -3.970 3.420 -0.253
H24 -5.923 2.044 0.979
H25 -5.985 0.292 0.731
H26 -4.664 1.118 1.609
H27 2.681 1.968 -0.630
H28 4.516 0.217 -0.808

Relaxed positions:
C1 3.941 -3.535 0.014
O2 4.221 -2.185 -0.304
C3 3.189 -1.304 -0.207
C4 1.901 -1.640 0.201
C5 0.916 -0.658 0.255
C6 1.202 0.661 -0.086
N7 0.261 1.709 -0.041
C8 -0.969 1.431 -0.277
C9 -1.935 2.516 -0.188
C10 -3.270 2.440 -0.308
S11 -4.237 1.001 -0.665
C12 -5.251 1.109 0.819
O13 -3.413 -0.221 -0.520
C14 2.511 0.992 -0.456
C15 3.489 0.020 -0.533
H16 3.165 -3.940 -0.637
H17 4.867 -4.077 -0.147
H18 3.632 -3.640 1.055
H19 1.651 -2.651 0.484
H20 -0.076 -0.928 0.590
H21 -1.320 0.440 -0.550
H22 -1.497 3.489 0.000
H23 -3.876 3.337 -0.254
H24 -5.788 2.056 0.829
H25 -5.953 0.282 0.770
H26 -4.601 1.013 1.685
H27 2.736 2.021 -0.692
H28 4.499 0.263 -0.834

Forces:
C1 2.983 3.326 7.156
O2 1.281 -0.574 -1.419
C3 -5.100 -3.279 0.758
C4 2.647 0.790 0.223
C5 -6.700 5.777 -0.995
C6 4.985 -0.290 -0.766
N7 3.529 -3.081 0.943
C8 -1.172 -7.750 -1.436
C9 -0.302 7.419 2.074
C10 -2.612 2.154 0.700
S11 -0.073 -0.700 -0.418
C12 -2.062 3.612 -2.364
O13 -1.089 0.748 0.258
C14 -3.665 3.664 1.109
C15 4.801 0.951 -0.131
H16 -4.899 -2.247 -4.859
H17 1.550 -0.878 -0.361
H18 0.881 0.040 -0.663
H19 0.226 -1.566 0.115
H20 2.408 -1.645 0.205
H21 1.239 3.122 0.541
H22 -1.898 -2.307 -1.481
H23 1.778 -2.489 -0.438
H24 1.326 -1.697 -1.146
H25 -0.654 -1.513 0.254
H26 2.208 -0.787 2.985
H27 0.053 -0.969 -0.547
H28 -1.671 0.168 -0.295

Work:
C1 0.581
O2 0.021
C3 0.268
C4 0.012
C5 0.638
C6 0.295
N7 0.433
C8 0.519
C9 0.337
C10 0.013
S11 -0.013
C12 0.066
O13 0.060
C14 0.145
C15 0.202
H16 0.246
H17 0.029
H18 0.011
H19 0.014
H20 0.201
H21 0.082
H22 0.183
H23 0.187
H24 0.165
H25 0.002
H26 0.224
H27 -0.007
H28 0.022

Sum of the work: 4.938 eV. Energy above the relaxed shape: 5.166 eV